Computed bond lengths and angles (gas phase, atoms numbered as in the SMILES, hydrogens last)

C#CN(N)[C@]1(OC)CC[C@H]2CC[C@@H](C#N)[C@H](/C(C)=N\O)[C@@]2(C)CN1

| bond | length (Å) |
| --- | --- |
| C1#C2 | 1.207 |
| C2-N3 | 1.357 |
| N3-N4 | 1.427 |
| N3-C5 | 1.478 |
| C5-O6 | 1.415 |
| O6-C7 | 1.419 |
| C5-C8 | 1.531 |
| C8-C9 | 1.528 |
| C9-C10 | 1.533 |
| C10-C11 | 1.525 |
| C11-C12 | 1.529 |
| C12-C13 | 1.545 |
| C13-C14 | 1.465 |
| C14#N15 | 1.157 |
| C13-C16 | 1.541 |
| C16-C17 | 1.513 |
| C17-C18 | 1.502 |
| C17=N19 | 1.282 |
| N19-O20 | 1.408 |
| C16-C21 | 1.572 |
| C21-C22 | 1.526 |
| C21-C23 | 1.537 |
| C23-N24 | 1.463 |
| N24-C5 | 1.432 |
| C21-C10 | 1.550 |
| C1-H25 | 1.061 |
| N4-H26 | 1.011 |
| N4-H27 | 1.017 |
| C7-H28 | 1.086 |
| C7-H29 | 1.091 |
| C7-H30 | 1.090 |
| C8-H31 | 1.089 |
| C8-H32 | 1.091 |
| C9-H33 | 1.093 |
| C9-H34 | 1.087 |
| C10-H35 | 1.097 |
| C11-H36 | 1.092 |
| C11-H37 | 1.091 |
| C12-H38 | 1.090 |
| C12-H39 | 1.090 |
| C13-H40 | 1.092 |
| C16-H41 | 1.091 |
| C18-H42 | 1.087 |
| C18-H43 | 1.090 |
| C18-H44 | 1.087 |
| O20-H45 | 0.960 |
| C22-H46 | 1.091 |
| C22-H47 | 1.090 |
| C22-H48 | 1.087 |
| C23-H49 | 1.094 |
| C23-H50 | 1.089 |
| N24-H51 | 1.013 |

| angle | value (degrees) |
| --- | --- |
| C1-C2-N3 | 177.4 |
| C2-N3-N4 | 114.3 |
| C2-N3-C5 | 114.4 |
| N4-N3-C5 | 112.3 |
| N3-C5-O6 | 106.2 |
| N3-C5-C8 | 110.1 |
| N3-C5-N24 | 108.8 |
| O6-C5-C8 | 111.8 |
| O6-C5-N24 | 107.8 |
| C8-C5-N24 | 111.9 |
| C5-O6-C7 | 116.3 |
| C5-C8-C9 | 116.1 |
| C8-C9-C10 | 116.4 |
| C9-C10-C11 | 112.4 |

C#CN(N)[C@]1(OC)CC[C@@H]2CC[C@H](C#N)[C@H](/C(C)=N\O)[C@@]2(C)CN1

| bond | length (Å) |
| --- | --- |
| C1#C2 | 1.207 |
| C2-N3 | 1.358 |
| N3-N4 | 1.427 |
| N3-C5 | 1.480 |
| C5-O6 | 1.415 |
| O6-C7 | 1.419 |
| C5-C8 | 1.531 |
| C8-C9 | 1.528 |
| C9-C10 | 1.530 |
| C10-C11 | 1.527 |
| C11-C12 | 1.521 |
| C12-C13 | 1.535 |
| C13-C14 | 1.469 |
| C14#N15 | 1.157 |
| C13-C16 | 1.548 |
| C16-C17 | 1.514 |
| C17-C18 | 1.501 |
| C17=N19 | 1.283 |
| N19-O20 | 1.408 |
| C16-C21 | 1.562 |
| C21-C22 | 1.529 |
| C21-C23 | 1.539 |
| C23-N24 | 1.464 |
| N24-C5 | 1.430 |
| C21-C10 | 1.547 |
| C1-H25 | 1.061 |
| N4-H26 | 1.017 |
| N4-H27 | 1.011 |
| C7-H28 | 1.090 |
| C7-H29 | 1.086 |
| C7-H30 | 1.092 |
| C8-H31 | 1.089 |
| C8-H32 | 1.093 |
| C9-H33 | 1.087 |
| C9-H34 | 1.093 |
| C10-H35 | 1.100 |
| C11-H36 | 1.091 |
| C11-H37 | 1.093 |
| C12-H38 | 1.092 |
| C12-H39 | 1.090 |
| C13-H40 | 1.093 |
| C16-H41 | 1.092 |
| C18-H42 | 1.087 |
| C18-H43 | 1.087 |
| C18-H44 | 1.090 |
| O20-H45 | 0.960 |
| C22-H46 | 1.090 |
| C22-H47 | 1.086 |
| C22-H48 | 1.086 |
| C23-H49 | 1.090 |
| C23-H50 | 1.094 |
| N24-H51 | 1.012 |

| angle | value (degrees) |
| --- | --- |
| C1-C2-N3 | 177.3 |
| C2-N3-N4 | 114.2 |
| C2-N3-C5 | 114.4 |
| N4-N3-C5 | 111.7 |
| N3-C5-O6 | 106.2 |
| N3-C5-C8 | 109.8 |
| N3-C5-N24 | 108.4 |
| O6-C5-C8 | 111.6 |
| O6-C5-N24 | 107.8 |
| C8-C5-N24 | 112.8 |
| C5-O6-C7 | 116.3 |
| C5-C8-C9 | 117.8 |
| C8-C9-C10 | 114.3 |
| C9-C10-C11 | 111.5 |